## Electron affinities of radicals, computed (gas phase, 298.15 K, machine-learned potential, ±2 kJ/mol)

radical	anion	electron affinity (kJ/mol)
COC([CH]C=O)(OC)C1CO1	COC([CH-]C=O)(OC)C1CO1	216.2
COC([CH]C=O)(OC)S(C)=O	COC([CH-]C=O)(OC)S(C)=O	245.5
[CH2]S(=O)C(CC=O)(OC)OC	[CH2-]S(=O)C(CC=O)(OC)OC	198.1
COC([CH]C=O)OC	COC([CH-]C=O)OC	213.2
COC(CCC#N)(OC)B([O])O	COC(CCC#N)(OC)B([O-])O	335.4
COC(C[CH]C#N)(OC)OC(F)(F)F	COC(C[CH-]C#N)(OC)OC(F)(F)F	180.6
COC(C[CH]C#N)(OC)S(C)=O	COC(C[CH-]C#N)(OC)S(C)=O	175.8
[CH2]S(=O)C(CCC#N)(OC)OC	[CH2-]S(=O)C(CCC#N)(OC)OC	210.5